**Calculated tautomers (isolated molecules, 298.15 K, from a machine-learned potential, ±0.5 kcal/mol)**

| tautomer A | tautomer B | ΔH (A to B) (kcal/mol) | ΔG (A to B) (kcal/mol) |
| --- | --- | --- | --- |
| CC(=O)Oc1cc(CF)[nH]n1 | C=C(O)Oc1cc(CF)[nH]n1 | 23.3 | 24.2 |
| CC(=O)Oc1cc(CF)[nH]n1 | C=C(O)Oc1cc(CF)n[nH]1 | 27.3 | 27.3 |
| CC(=O)Oc1cc(CF)[nH]n1 | CC(=O)Oc1cc(CF)n[nH]1 | -0.4 | -0.3 |